Computed isomers (gas phase, 298.15 K, machine-learned potential, ±0.3 kcal/mol):

**C14H17BrFNO5S**

isomer                                                    ΔH relative to the lowest isomer listed (kcal/mol)
CC(=O)Nc1ccc(F)c(S(=O)(=O)[C@@]2(C)CC(O)(O)C[C@H]2Br)c1   4.7
CC(=O)Nc1ccc(F)c(S(=O)(=O)[C@@]2(C)CC(O)(O)C[C@@H]2Br)c1  0.0

**C4H3F4NO**

isomer               ΔH relative to the lowest isomer listed (kcal/mol)
F/N=C/C=C/OC(F)(F)F  0.1
F/N=C\C=C\OC(F)(F)F  0.1
F/N=C\C=C/OC(F)(F)F  0.0
F/N=C/C=C\OC(F)(F)F  0.0

**C11H16N6O6S**

isomer                                                 ΔH relative to the lowest isomer listed (kcal/mol)
C[C@@](CN)(C(=O)c1ccnc(C(=O)O)n1)S(=O)(=O)N(/C=N\O)CN  3.7
C[C@@](CN)(C(=O)c1ccnc(C(=O)O)n1)S(=O)(=O)N(/C=N/O)CN  0.0